Vibrations, calculated (isolated molecules, harmonic)

CN(/C=C\CCl)CCCl, C6H11Cl2N:

Harmonic vibrations (cm^-1): 29, 48, 76, 92, 115, 216, 246, 267, 307, 314, 411, 443, 504, 672, 687, 764, 779, 787, 842, 937, 966, 1018, 1052, 1060, 1106, 1150, 1172, 1199, 1279, 1281, 1286, 1300, 1327, 1395, 1434, 1456, 1475, 1491, 1502, 1506, 1515, 1536, 1693, 2997, 3057, 3087, 3091, 3109, 3120, 3138, 3153, 3157, 3181, 3197
Zero-point energy: 104.4 kcal/mol
Entropy at 298.15 K (vibrations below 60 cm^-1 counted as 60): 438.4 J/(mol K)
Rotational constants (GHz): 3.918, 0.357, 0.345

Nc1[nH]ncc1B(O)O, C3H6BN3O2:

Harmonic vibrations (cm^-1): 76, 148, 152, 272, 300, 316, 372, 381, 466, 496, 509, 608, 639, 662, 698, 729, 777, 904, 945, 956, 1008, 1087, 1110, 1168, 1211, 1300, 1344, 1386, 1435, 1479, 1583, 1612, 1671, 3249, 3547, 3648, 3684, 3882, 3888
Zero-point energy: 71.0 kcal/mol
Entropy at 298.15 K (vibrations below 60 cm^-1 counted as 60): 376.3 J/(mol K)
Rotational constants (GHz): 2.735, 1.398, 0.927

N#CCc1ccc(-c2ccc(Cl)cc2)[nH]1, C12H9ClN2:

Harmonic vibrations (cm^-1): 26, 45, 57, 72, 120, 158, 239, 251, 280, 324, 348, 362, 413, 455, 480, 509, 524, 528, 627, 639, 680, 725, 729, 754, 787, 837, 843, 858, 937, 943, 952, 962, 980, 1010, 1032, 1058, 1088, 1123, 1126, 1200, 1220, 1242, 1274, 1300, 1320, 1327, 1338, 1410, 1457, 1475, 1490, 1510, 1557, 1610, 1631, 1656, 2298, 3050, 3109, 3178, 3193, 3212, 3214, 3245, 3259, 3643
Zero-point energy: 113.4 kcal/mol
Entropy at 298.15 K (vibrations below 60 cm^-1 counted as 60): 481.2 J/(mol K)
Rotational constants (GHz): 1.363, 0.226, 0.195

O=C(O)[C@@H]1CCC[C@@H](CO)C1, C8H14O3:

Harmonic vibrations (cm^-1): 35, 75, 102, 144, 210, 224, 267, 293, 336, 350, 432, 451, 456, 524, 562, 594, 658, 744, 802, 821, 864, 872, 908, 949, 977, 981, 1054, 1063, 1089, 1115, 1126, 1141, 1151, 1182, 1187, 1236, 1270, 1295, 1315, 1322, 1330, 1347, 1376, 1381, 1389, 1399, 1410, 1421, 1423, 1484, 1489, 1502, 1508, 1515, 1806, 2970, 3008, 3011, 3027, 3032, 3043, 3044, 3066, 3084, 3091, 3104, 3124, 3770, 3839
Zero-point energy: 137.5 kcal/mol
Entropy at 298.15 K (vibrations below 60 cm^-1 counted as 60): 427.7 J/(mol K)
Rotational constants (GHz): 1.480, 0.874, 0.646

O=C(O)[C@@H]1CCC[C@H](CO)C1, C8H14O3:

Harmonic vibrations (cm^-1): 34, 79, 122, 130, 168, 232, 247, 269, 302, 344, 356, 436, 465, 535, 549, 595, 652, 740, 797, 844, 869, 903, 923, 959, 979, 1000, 1065, 1070, 1092, 1113, 1127, 1132, 1171, 1183, 1225, 1244, 1266, 1286, 1300, 1305, 1313, 1347, 1353, 1377, 1382, 1384, 1410, 1429, 1459, 1489, 1493, 1495, 1510, 1525, 1811, 2992, 3003, 3013, 3020, 3027, 3031, 3038, 3039, 3081, 3082, 3098, 3102, 3769, 3860
Zero-point energy: 137.3 kcal/mol
Entropy at 298.15 K (vibrations below 60 cm^-1 counted as 60): 432.3 J/(mol K)
Rotational constants (GHz): 2.179, 0.595, 0.497

CC(=O)/C=C\c1onc(Cl)c1Cl, C7H5Cl2NO2:

Harmonic vibrations (cm^-1): 16, 42, 86, 125, 127, 154, 174, 238, 292, 321, 352, 440, 454, 502, 537, 580, 639, 672, 694, 746, 778, 888, 969, 984, 999, 1012, 1048, 1125, 1209, 1225, 1240, 1390, 1396, 1443, 1472, 1481, 1486, 1634, 1680, 1761, 3042, 3111, 3164, 3169, 3181
Zero-point energy: 68.7 kcal/mol
Entropy at 298.15 K (vibrations below 60 cm^-1 counted as 60): 454.3 J/(mol K)
Rotational constants (GHz): 1.363, 0.471, 0.386